# Calculated conformers (gas phase, atoms numbered as in the SMILES, hydrogens last, machine-learned potential, ±0.1 kcal/mol)

## COc1ccc(CC(=O)SCOC(F)(F)F)cc1

{"conformer": "1", "shape": "C1-O2-C3-C4 0°; C5-C6-C7-C8 71°; C6-C7-C8-O9 -93°; C7-C8-S10-C11 -174°; C8-S10-C11-O12 88°", "energy_above_the_lowest_kcal_per_mol": 0.00}
{"conformer": "2", "shape": "C1-O2-C3-C4 -180°; C5-C6-C7-C8 105°; C6-C7-C8-O9 89°; C7-C8-S10-C11 178°; C8-S10-C11-O12 107°", "energy_above_the_lowest_kcal_per_mol": 0.27}
{"conformer": "3", "shape": "C1-O2-C3-C4 0°; C5-C6-C7-C8 72°; C6-C7-C8-O9 -87°; C7-C8-S10-C11 -178°; C8-S10-C11-O12 -89°", "energy_above_the_lowest_kcal_per_mol": 0.49}
{"conformer": "4", "shape": "C1-O2-C3-C4 -179°; C5-C6-C7-C8 101°; C6-C7-C8-O9 84°; C7-C8-S10-C11 177°; C8-S10-C11-O12 87°", "energy_above_the_lowest_kcal_per_mol": 0.50}
{"conformer": "5", "shape": "C1-O2-C3-C4 -180°; C5-C6-C7-C8 109°; C6-C7-C8-O9 86°; C7-C8-S10-C11 177°; C8-S10-C11-O12 89°", "energy_above_the_lowest_kcal_per_mol": 0.50}

## COc1ccc(CC(=O)SCSC)cc1

{"conformer": "1", "shape": "C1-O2-C3-C4 -1°; C5-C6-C7-C8 98°; C6-C7-C8-O9 83°; C7-C8-S10-C11 166°; C8-S10-C11-S12 -100°", "energy_above_the_lowest_kcal_per_mol": 0.00}
{"conformer": "2", "shape": "C1-O2-C3-C4 179°; C5-C6-C7-C8 95°; C6-C7-C8-O9 84°; C7-C8-S10-C11 166°; C8-S10-C11-S12 -100°", "energy_above_the_lowest_kcal_per_mol": 0.08}
{"conformer": "3", "shape": "C1-O2-C3-C4 -180°; C5-C6-C7-C8 101°; C6-C7-C8-O9 82°; C7-C8-S10-C11 177°; C8-S10-C11-S12 105°", "energy_above_the_lowest_kcal_per_mol": 1.09}
{"conformer": "4", "shape": "C1-O2-C3-C4 179°; C5-C6-C7-C8 108°; C6-C7-C8-O9 84°; C7-C8-S10-C11 177°; C8-S10-C11-S12 106°", "energy_above_the_lowest_kcal_per_mol": 1.10}
{"conformer": "5", "shape": "C1-O2-C3-C4 0°; C5-C6-C7-C8 -59°; C6-C7-C8-O9 96°; C7-C8-S10-C11 169°; C8-S10-C11-S12 -76°", "energy_above_the_lowest_kcal_per_mol": 1.55}

## COc1ccc(CSC(=O)CBr)cc1

{"conformer": "1", "shape": "C1-O2-C3-C4 -178°; C5-C6-C7-S8 -82°; C6-C7-S8-C9 -87°; C7-S8-C9-O10 0°; S8-C9-C11-Br12 98°", "energy_above_the_lowest_kcal_per_mol": 0.00}
{"conformer": "2", "shape": "C1-O2-C3-C4 -1°; C5-C6-C7-S8 -92°; C6-C7-S8-C9 -92°; C7-S8-C9-O10 0°; S8-C9-C11-Br12 99°", "energy_above_the_lowest_kcal_per_mol": 0.12}
{"conformer": "3", "shape": "C1-O2-C3-C4 -179°; C5-C6-C7-S8 93°; C6-C7-S8-C9 -88°; C7-S8-C9-O10 -2°; S8-C9-C11-Br12 114°", "energy_above_the_lowest_kcal_per_mol": 0.24}
{"conformer": "4", "shape": "C1-O2-C3-C4 0°; C5-C6-C7-S8 97°; C6-C7-S8-C9 177°; C7-S8-C9-O10 3°; S8-C9-C11-Br12 97°", "energy_above_the_lowest_kcal_per_mol": 0.70}
{"conformer": "5", "shape": "C1-O2-C3-C4 0°; C5-C6-C7-S8 -84°; C6-C7-S8-C9 178°; C7-S8-C9-O10 3°; S8-C9-C11-Br12 94°", "energy_above_the_lowest_kcal_per_mol": 0.71}

## COc1ccc(CSC(=O)CCC(=O)O)cc1

{"conformer": "1", "shape": "C1-O2-C3-C4 1°; C5-C6-C7-S8 -83°; C6-C7-S8-C9 92°; C7-S8-C9-O10 1°; S8-C9-C11-C12 163°", "energy_above_the_lowest_kcal_per_mol": 0.00}
{"conformer": "2", "shape": "C1-O2-C3-C4 1°; C5-C6-C7-S8 -86°; C6-C7-S8-C9 -180°; C7-S8-C9-O10 0°; S8-C9-C11-C12 165°", "energy_above_the_lowest_kcal_per_mol": 0.61}
{"conformer": "3", "shape": "C1-O2-C3-C4 -179°; C5-C6-C7-S8 88°; C6-C7-S8-C9 -179°; C7-S8-C9-O10 3°; S8-C9-C11-C12 -154°", "energy_above_the_lowest_kcal_per_mol": 1.37}
{"conformer": "4", "shape": "C1-O2-C3-C4 -179°; C5-C6-C7-S8 90°; C6-C7-S8-C9 178°; C7-S8-C9-O10 -2°; S8-C9-C11-C12 144°", "energy_above_the_lowest_kcal_per_mol": 1.40}
{"conformer": "5", "shape": "C1-O2-C3-C4 0°; C5-C6-C7-S8 66°; C6-C7-S8-C9 71°; C7-S8-C9-O10 20°; S8-C9-C11-C12 40°", "energy_above_the_lowest_kcal_per_mol": 1.64}

## COc1ccc(CSC(=O)C[S@@](C)=O)cc1

{"conformer": "1", "shape": "C1-O2-C3-C4 1°; C5-C6-C7-S8 103°; C6-C7-S8-C9 -77°; C7-S8-C9-O10 -11°; S8-C9-C11-S12 -116°", "energy_above_the_lowest_kcal_per_mol": 0.00}
{"conformer": "2", "shape": "C1-O2-C3-C4 -179°; C5-C6-C7-S8 71°; C6-C7-S8-C9 75°; C7-S8-C9-O10 11°; S8-C9-C11-S12 70°", "energy_above_the_lowest_kcal_per_mol": 0.05}
{"conformer": "3", "shape": "C1-O2-C3-C4 -1°; C5-C6-C7-S8 -97°; C6-C7-S8-C9 86°; C7-S8-C9-O10 4°; S8-C9-C11-S12 105°", "energy_above_the_lowest_kcal_per_mol": 0.95}
{"conformer": "4", "shape": "C1-O2-C3-C4 180°; C5-C6-C7-S8 -90°; C6-C7-S8-C9 89°; C7-S8-C9-O10 2°; S8-C9-C11-S12 -97°", "energy_above_the_lowest_kcal_per_mol": 1.52}
{"conformer": "5", "shape": "C1-O2-C3-C4 1°; C5-C6-C7-S8 -97°; C6-C7-S8-C9 -149°; C7-S8-C9-O10 1°; S8-C9-C11-S12 108°", "energy_above_the_lowest_kcal_per_mol": 1.95}

## CP(C)CC(=O)SCOc1ccccc1

{"conformer": "1", "shape": "C1-P2-C4-C5 50°; P2-C4-C5-O6 -79°; C4-C5-S7-C8 -174°; C5-S7-C8-O9 117°; S7-C8-O9-C10 -72°", "energy_above_the_lowest_kcal_per_mol": 0.00}
{"conformer": "2", "shape": "C1-P2-C4-C5 -56°; P2-C4-C5-O6 77°; C4-C5-S7-C8 170°; C5-S7-C8-O9 -82°; S7-C8-O9-C10 172°", "energy_above_the_lowest_kcal_per_mol": 2.34}
{"conformer": "3", "shape": "C1-P2-C4-C5 -60°; P2-C4-C5-O6 74°; C4-C5-S7-C8 179°; C5-S7-C8-O9 90°; S7-C8-O9-C10 -179°", "energy_above_the_lowest_kcal_per_mol": 3.14}
{"conformer": "4", "shape": "C1-P2-C4-C5 45°; P2-C4-C5-O6 74°; C4-C5-S7-C8 -180°; C5-S7-C8-O9 90°; S7-C8-O9-C10 -176°", "energy_above_the_lowest_kcal_per_mol": 3.16}
{"conformer": "5", "shape": "C1-P2-C4-C5 72°; P2-C4-C5-O6 -84°; C4-C5-S7-C8 -176°; C5-S7-C8-O9 179°; S7-C8-O9-C10 -180°", "energy_above_the_lowest_kcal_per_mol": 5.69}